# Conformers, calculated (gas phase, atoms numbered as in the SMILES, hydrogens last, ±0.1 kcal/mol)

## C[P@H]C(=O)O

conformer: shape, energy above the lowest (kcal/mol)
- 1: C1-P2-C3-O4 32°; P2-C3-O5-H10 -175°, 0.00
- 2: C1-P2-C3-O4 -145°; P2-C3-O5-H10 174°, 0.91
- 3: C1-P2-C3-O4 21°; P2-C3-O5-H10 1°, 4.12

## C[P@H]C(C)C

- 1: C1-P2-C3-C4 73°, 0.00
- 2: C1-P2-C3-C4 -53°, 0.67